## Electron affinities of radicals (computed, gas phase, 298.15 K, machine-learned potential, ±0.5 kcal/mol)

radical: anion, electron affinity (kcal/mol)
- O=C(O)[CH]c1ccncc1: O=C(O)[CH-]c1ccncc1, 58.4
- [O]C(=O)Cc1ccncc1: O=C([O-])Cc1ccncc1, 87.4